# Conformers, calculated (gas phase, atoms numbered as in the SMILES, hydrogens last, ±0.1 kcal/mol)

## COc1ccc(C#N)cc1Cl

{"conformer": "1", "shape": "C1-O2-C3-C4 0°", "delta_e_kcal_per_mol": 0.00}
{"conformer": "2", "shape": "C1-O2-C3-C4 -100°", "delta_e_kcal_per_mol": 3.00}

## COc1ccc(C(=O)Br)cc1[N+](=O)[O-]

{"conformer": "1", "shape": "C1-O2-C3-C4 -1°; C5-C6-C7-O8 2°; C10-C11-N12-O13 -136°", "delta_e_kcal_per_mol": 0.00}
{"conformer": "2", "shape": "C1-O2-C3-C4 1°; C5-C6-C7-O8 -179°; C10-C11-N12-O13 44°", "delta_e_kcal_per_mol": 0.10}

## COc1ccc(C(=O)[C@H]2CCN[C@@H](CC(F)F)C2)cc1C

{"conformer": "1", "shape": "C1-O2-C3-C4 0°; C5-C6-C7-O8 -7°; C6-C7-C9-C10 163°; N12-C13-C14-C15 -61°; C13-C14-C15-F16 -175°; C7 on C9 equatorial; C14 on C13 equatorial", "delta_e_kcal_per_mol": 0.00}
{"conformer": "2", "shape": "C1-O2-C3-C4 1°; C5-C6-C7-O8 1°; C6-C7-C9-C10 159°; N12-C13-C14-C15 -171°; C13-C14-C15-F16 46°; C7 on C9 equatorial; C14 on C13 equatorial", "delta_e_kcal_per_mol": 1.09}
{"conformer": "3", "shape": "C1-O2-C3-C4 0°; C5-C6-C7-O8 8°; C6-C7-C9-C10 73°; N12-C13-C14-C15 -167°; C13-C14-C15-F16 168°; C7 on C9 equatorial; C14 on C13 equatorial", "delta_e_kcal_per_mol": 1.22}
{"conformer": "4", "shape": "C1-O2-C3-C4 0°; C5-C6-C7-O8 -4°; C6-C7-C9-C10 -61°; N12-C13-C14-C15 -79°; C13-C14-C15-F16 63°; C7 on C9 equatorial; C14 on C13 equatorial", "delta_e_kcal_per_mol": 2.40}
{"conformer": "5", "shape": "C1-O2-C3-C4 0°; C5-C6-C7-O8 -13°; C6-C7-C9-C10 -54°; N12-C13-C14-C15 78°; C13-C14-C15-F16 73°; C7 on C9 equatorial; C14 on C13 equatorial", "delta_e_kcal_per_mol": 4.94}